# Acidities, computed (gas phase, 298.15 K, ±0.02 eV)

## NC(=O)C=CC(O)F

ion formed	atom	deprotonation enthalpy (eV)
[NH-]C(=O)C=CC(O)F	N	14.750
NC(=O)C=CC([O-])F	O	15.021

## NC(O)C=CC(F)(F)F

ion formed	atom	deprotonation enthalpy (eV)
NC([O-])C=CC(F)(F)F	O	15.470
[NH-]C(O)C=CC(F)(F)F	N	16.045

## O=C(O)C=CC(O)Br

ion formed	atom	deprotonation enthalpy (eV)
O=C([O-])C=CC(O)Br	O	14.562

## O=CC=CC(O)C(=O)O

ion formed	atom	deprotonation enthalpy (eV)
O=CC=C[C-](O)C(=O)O	C	13.873
O=CC=CC(O)C(=O)[O-]	O	13.950

## O=CC=CC(O)C(F)F

ion formed	atom	deprotonation enthalpy (eV)
O=CC=CC([O-])C(F)F	O	15.225

## O=CC=CC(O)CF

ion formed	atom	deprotonation enthalpy (eV)
O=CC=CC([O-])CF	O	15.374